Computed conformers of CP(C)[C@@]12SNC[C@H]1CSC[C@@H]2C(=O)[C@H]1CCCCSC1 (gas phase, atoms numbered as in the SMILES, hydrogens last, ±0.1 kcal/mol)

conformer,shape,relative energy (kcal/mol)
1,C1-P2-C4-S5 -50°; C11-C12-C13-O14 -40°; C12-C13-C15-C16 154°,0.00
2,C1-P2-C4-S5 60°; C11-C12-C13-O14 -38°; C12-C13-C15-C16 154°,0.18
3,C1-P2-C4-S5 69°; C11-C12-C13-O14 -21°; C12-C13-C15-C16 150°,2.13
4,C1-P2-C4-S5 -51°; C11-C12-C13-O14 -44°; C12-C13-C15-C16 161°,2.92
5,C1-P2-C4-S5 -39°; C11-C12-C13-O14 143°; C12-C13-C15-C16 92°,4.52